Conformers of CO/C=C\C(C)C (calculated, isolated molecules, atoms numbered as in the SMILES, hydrogens last, from a machine-learned potential, ±0.1 kcal/mol):

conformer: shape | relative energy (kcal/mol)
- 1: C1-O2-C3-C4 167°; C3-C4-C5-C6 120° | 0.00
- 2: C1-O2-C3-C4 165°; C3-C4-C5-C6 116° | 2.29
- 3: C1-O2-C3-C4 -1°; C3-C4-C5-C6 -121° | 3.13

19
CO/C=C\C(C)C conformer 1, 0.00 kcal/mol
C -1.6576 2.6010 -1.0711
O -1.1947 1.3142 -0.7079
C 0.1482 1.1476 -0.8745
C 0.8077 0.1136 -0.3537
C 0.2003 -0.9636 0.4927
C 0.3781 -2.3303 -0.1654
C 0.8209 -0.9585 1.8885
H -2.7335 2.5978 -0.9307
H -1.4307 2.8190 -2.1166
H -1.2120 3.3701 -0.4380
H 0.6417 1.9016 -1.4780
H 1.8692 0.0562 -0.5639
H -0.8667 -0.7573 0.5855
H -0.0930 -2.3585 -1.1468
H -0.0614 -3.1149 0.4512
H 1.4381 -2.5585 -0.2925
H 0.6637 -0.0013 2.3834
H 1.8966 -1.1354 1.8298
H 0.3851 -1.7429 2.5081

19
CO/C=C\C(C)C conformer 2, 2.29 kcal/mol
C 0.3737 1.1016 -2.8422
O 0.1636 0.7959 -1.4763
C -0.3357 -0.4555 -1.2758
C -0.3531 -1.0962 -0.1054
C 0.1477 -0.6776 1.2486
C -1.0331 -0.5561 2.2141
C 0.9846 0.5953 1.2724
H 0.6960 2.1366 -2.8869
H -0.5492 0.9855 -3.4141
H 1.1463 0.4615 -3.2716
H -0.7663 -0.9208 -2.1569
H -0.8408 -2.0636 -0.1416
H 0.7781 -1.4970 1.6105
H -1.6901 0.2569 1.9035
H -1.6214 -1.4731 2.2407
H -0.6834 -0.3461 3.2253
H 1.8362 0.5293 0.5987
H 0.3917 1.4576 0.9735
H 1.3551 0.7660 2.2837

19
CO/C=C\C(C)C conformer 3, 3.13 kcal/mol
C -0.3850 -0.8151 -2.3504
O 0.1061 -1.9678 -1.6984
C 0.4228 -1.8869 -0.3821
C 0.3820 -0.8868 0.5077
C -0.0193 0.5625 0.4617
C 1.1646 1.4364 0.8748
C -1.2010 0.8021 1.4011
H -1.3071 -0.4646 -1.8854
H -0.5879 -1.1124 -3.3746
H 0.3566 -0.0155 -2.3455
H 0.7676 -2.8563 -0.0509
H 0.7162 -1.2054 1.4911
H -0.3197 0.8572 -0.5394
H 2.0078 1.3028 0.1986
H 0.8859 2.4906 0.8788
H 1.4966 1.1728 1.8804
H -0.9310 0.5335 2.4239
H -1.4935 1.8525 1.3954
H -2.0617 0.2001 1.1133